Conformers of CO[C@@H]1[C@H](P(C)C)Cc2ccc3nocc3c2[C@H]1P(C)C (calculated, isolated molecules, atoms numbered as in the SMILES, hydrogens last, from a machine-learned potential, ±0.1 kcal/mol):

{"conformer": "1", "shape": "C1-O2-C3-C4 -76°; C3-C4-P5-C6 -169°; C17-C18-P19-C20 59°", "delta_e_kcal_per_mol": 0.00}
{"conformer": "2", "shape": "C1-O2-C3-C4 -170°; C3-C4-P5-C6 167°; C17-C18-P19-C20 18°", "delta_e_kcal_per_mol": 0.30}
{"conformer": "3", "shape": "C1-O2-C3-C4 -99°; C3-C4-P5-C6 67°; C17-C18-P19-C20 -85°", "delta_e_kcal_per_mol": 1.07}
{"conformer": "4", "shape": "C1-O2-C3-C4 -166°; C3-C4-P5-C6 -39°; C17-C18-P19-C20 -172°", "delta_e_kcal_per_mol": 1.55}
{"conformer": "5", "shape": "C1-O2-C3-C4 -65°; C3-C4-P5-C6 -81°; C17-C18-P19-C20 59°", "delta_e_kcal_per_mol": 2.37}